Enthalpies of homolysis (calculated, gas phase, 298.15 K, from a machine-learned potential, ±0.5 kcal/mol)

C#CCC(N)CC#C

bond	radicals formed	enthalpy of homolysis (kcal/mol)
C-C	C#C[CH2] + C#CC[CH]N	73.4
C-N	C#CC[CH]CC#C + amino radical, [NH2]	89.7
C-H	C#C[CH]C(N)CC#C + hydrogen atom, [H]	90.7
C-H	C#CC[C](N)CC#C + hydrogen atom, [H]	93.0
N-H	C#CCC([NH])CC#C + hydrogen atom, [H]	101.2
C-C	[C]#C + C#CCC([CH2])N	126.3
C-H	[C]#CCC(N)CC#C + hydrogen atom, [H]	133.3

C#CCC(N)CC(=O)O

bond	radicals formed	enthalpy of homolysis (kcal/mol)
C-C	C#C[CH2] + N[CH]CC(=O)O	72.6
C-C	C#CC[CH]N + [CH2]C(=O)O	81.0
C-N	C#CC[CH]CC(=O)O + amino radical, [NH2]	88.9
C-H	C#C[CH]C(N)CC(=O)O + hydrogen atom, [H]	90.1
C-H	C#CC[C](N)CC(=O)O + hydrogen atom, [H]	92.4
C-C	C#CCC([CH2])N + O=[C]O	94.4
C-H	C#CCC(N)[CH]C(=O)O + hydrogen atom, [H]	96.4
N-H	C#CCC([NH])CC(=O)O + hydrogen atom, [H]	101.4
C-O	C#CCC(N)C[C]=O + hydroxyl radical, [OH]	110.0
O-H	C#CCC(N)CC([O])=O + hydrogen atom, [H]	110.4
C-C	[C]#C + [CH2]C(N)CC(=O)O	126.3
C-H	[C]#CCC(N)CC(=O)O + hydrogen atom, [H]	133.4

C#CCC(N)CC(C)C

bond	radicals formed	enthalpy of homolysis (kcal/mol)
C-C	C#C[CH2] + CC(C)C[CH]N	72.7
C-C	C#CC[CH]N + [CH2]C(C)C	83.1
C-N	C#CC[CH]CC(C)C + amino radical, [NH2]	87.7
C-C	C#CCC([CH2])N + isopropyl radical, C[CH]C	87.8
C-C	C#CCC(N)C[CH]C + methyl radical, [CH3]	88.2
C-H	C#C[CH]C(N)CC(C)C + hydrogen atom, [H]	90.0
C-H	C#CC[C](N)CC(C)C + hydrogen atom, [H]	91.3
C-H	C#CCC(N)C[C](C)C + hydrogen atom, [H]	96.4
C-H	C#CCC(N)[CH]C(C)C + hydrogen atom, [H]	99.6
N-H	C#CCC([NH])CC(C)C + hydrogen atom, [H]	100.7
C-H	C#CCC(N)CC([CH2])C + hydrogen atom, [H]	101.7
C-C	[C]#C + [CH2]C(N)CC(C)C	126.6
C-H	[C]#CCC(N)CC(C)C + hydrogen atom, [H]	133.0

C#CCC(N)CC1CC1

bond	radicals formed	enthalpy of homolysis (kcal/mol)
C-C	C#C[CH2] + N[CH]CC1CC1	72.7
C-C	C#CC[CH]N + [CH2]C1CC1	80.7
C-N	C#CC[CH]CC1CC1 + amino radical, [NH2]	87.9
C-H	C#C[CH]C(N)CC1CC1 + hydrogen atom, [H]	90.3
C-H	C#CC[C](N)CC1CC1 + hydrogen atom, [H]	91.8
C-H	C#CCC(N)[CH]C1CC1 + hydrogen atom, [H]	97.7
C-C	C#CCC([CH2])N + [CH]1CC1	99.0
N-H	C#CCC([NH])CC1CC1 + hydrogen atom, [H]	101.1
C-H	C#CCC(N)C[C]1CC1 + hydrogen atom, [H]	106.0
C-H	C#CCC(N)CC1[CH]C1 + hydrogen atom, [H]	108.6
C-C	[C]#C + [CH2]C(N)CC1CC1	126.7
C-H	[C]#CCC(N)CC1CC1 + hydrogen atom, [H]	132.9

C#CCC(N)CNC(C)=O

bond	radicals formed	enthalpy of homolysis (kcal/mol)
C-C	C#C[CH2] + CC(=O)NC[CH]N	72.3
C-C	C#CC[CH]N + [CH2]NC(C)=O	79.1
C-C	C#CCC(N)CN[C]=O + methyl radical, [CH3]	88.5
C-N	C#CC[CH]CNC(C)=O + amino radical, [NH2]	89.6
C-H	C#C[CH]C(N)CNC(C)=O + hydrogen atom, [H]	90.0
C-H	C#CC[C](N)CNC(C)=O + hydrogen atom, [H]	91.8
C-H	C#CCC(N)[CH]NC(C)=O + hydrogen atom, [H]	92.4
C-N	C#CCC(N)C[NH] + acetyl radical, C[C]=O	96.9
C-N	C#CCC([CH2])N + CC([NH])=O	97.9
C-H	C#CCC(N)CNC([CH2])=O + hydrogen atom, [H]	98.7
N-H	C#CCC([NH])CNC(C)=O + hydrogen atom, [H]	100.7
N-H	C#CCC(N)C[N]C(C)=O + hydrogen atom, [H]	108.2
C-C	[C]#C + [CH2]C(N)CNC(C)=O	126.4
C-H	[C]#CCC(N)CNC(C)=O + hydrogen atom, [H]	133.1

C#CCC(N)F

bond	radicals formed	enthalpy of homolysis (kcal/mol)
C-C	C#C[CH2] + N[CH]F	80.7
C-H	C#C[CH]C(N)F + hydrogen atom, [H]	91.4
C-N	C#CC[CH]F + amino radical, [NH2]	96.8
C-H	C#CC[C](N)F + hydrogen atom, [H]	98.3
N-H	C#CCC([NH])F + hydrogen atom, [H]	105.0
C-F	C#CC[CH]N + fluorine atom, [F]	114.9
C-C	[C]#C + [CH2]C(N)F	126.0
C-H	[C]#CCC(N)F + hydrogen atom, [H]	133.4

C#CCC(N)c1ccc(C(F)(F)F)cc1

bond	radicals formed	enthalpy of homolysis (kcal/mol)
C-C	C#C[CH2] + N[CH]c1ccc(C(F)(F)F)cc1	60.5
C-N	C#CC[CH]c1ccc(C(F)(F)F)cc1 + amino radical, [NH2]	76.8
C-H	C#CC[C](N)c1ccc(C(F)(F)F)cc1 + hydrogen atom, [H]	81.3
C-H	C#C[CH]C(N)c1ccc(C(F)(F)F)cc1 + hydrogen atom, [H]	90.6
C-C	C#CC[CH]N + FC(F)(F)c1cc[c]cc1	97.3
N-H	C#CCC([NH])c1ccc(C(F)(F)F)cc1 + hydrogen atom, [H]	101.7
C-C	C#CCC(N)c1cc[c]cc1 + F[C](F)F	110.9
C-H	C#CCC(N)c1[c]cc(C(F)(F)F)cc1 + hydrogen atom, [H]	113.2
C-H	C#CCC(N)c1c[c]c(C(F)(F)F)cc1 + hydrogen atom, [H]	114.1
C-F	C#CCC(N)c1ccc([C](F)F)cc1 + fluorine atom, [F]	119.5
C-C	[C]#C + [CH2]C(N)c1ccc(C(F)(F)F)cc1	126.7
C-H	[C]#CCC(N)c1ccc(C(F)(F)F)cc1 + hydrogen atom, [H]	133.3

C#CCCC(N)S(C)=O

bond	radicals formed	enthalpy of homolysis (kcal/mol)
C-S	C#CCC[CH]N + C[S]=O	50.2
C-S	C#CCCC(N)[S]=O + methyl radical, [CH3]	55.5
C-C	C#C[CH2] + [CH2]C(N)S(C)=O	77.9
C-C	C#CC[CH2] + CS(=O)[CH]N	83.4
C-N	C#CCC[CH]S(C)=O + amino radical, [NH2]	87.7
C-H	C#C[CH]CC(N)S(C)=O + hydrogen atom, [H]	90.5
C-H	C#CCC[C](N)S(C)=O + hydrogen atom, [H]	92.2
C-H	C#CCCC(N)S([CH2])=O + hydrogen atom, [H]	100.2
C-H	C#CC[CH]C(N)S(C)=O + hydrogen atom, [H]	101.6
N-H	C#CCCC([NH])S(C)=O + hydrogen atom, [H]	103.3
C-C	[C]#C + [CH2]CC(N)S(C)=O	126.0
C-H	[C]#CCCC(N)S(C)=O + hydrogen atom, [H]	133.0